Conformers, calculated (gas phase, atoms numbered as in the SMILES, hydrogens last, ±0.4 kJ/mol)

N[C@H]1C[C@H](OC[C@H]2CCCCN2)NN1

conformer	shape	ΔE (kJ/mol)
1	H15-N1-C2-C3 54°; C3-C4-O5-C6 171°; C4-O5-C6-C7 147°; O5-C6-C7-C8 180°; C6 on C7 equatorial	0.0
2	H15-N1-C2-C3 174°; C3-C4-O5-C6 84°; C4-O5-C6-C7 -170°; O5-C6-C7-C8 -64°; C6 on C7 equatorial	3.8
3	H15-N1-C2-C3 171°; C3-C4-O5-C6 171°; C4-O5-C6-C7 -172°; O5-C6-C7-C8 -63°; C6 on C7 equatorial	6.2
4	H15-N1-C2-C3 53°; C3-C4-O5-C6 79°; C4-O5-C6-C7 170°; O5-C6-C7-C8 179°; C6 on C7 equatorial	20.3
5	H15-N1-C2-C3 -64°; C3-C4-O5-C6 78°; C4-O5-C6-C7 178°; O5-C6-C7-C8 59°; C6 on C7 equatorial	21.5

N[C@H]1C[C@@H](OC[C@H]2CCCCN2)NN1

conformer	shape	ΔE (kJ/mol)
1	H15-N1-C2-C3 92°; C3-C4-O5-C6 177°; C4-O5-C6-C7 -158°; O5-C6-C7-C8 -60°; C6 on C7 equatorial	0.0
2	H15-N1-C2-C3 170°; C3-C4-O5-C6 -178°; C4-O5-C6-C7 -175°; O5-C6-C7-C8 -64°; C6 on C7 equatorial	5.4
3	H15-N1-C2-C3 -168°; C3-C4-O5-C6 -84°; C4-O5-C6-C7 -174°; O5-C6-C7-C8 -55°; C6 on C7 equatorial; hydrogen bond N1-H···O5 2.25 Å	7.4
4	H15-N1-C2-C3 83°; C3-C4-O5-C6 -180°; C4-O5-C6-C7 -180°; O5-C6-C7-C8 169°; C6 on C7 equatorial	7.6
5	H15-N1-C2-C3 -57°; C3-C4-O5-C6 -178°; C4-O5-C6-C7 180°; O5-C6-C7-C8 171°; C6 on C7 equatorial	9.1

N[C@H]1C[C@@H](OC[C@@H]2CCCCN2)NN1

conformer	shape	ΔE (kJ/mol)
1	H15-N1-C2-C3 -46°; C3-C4-O5-C6 -167°; C4-O5-C6-C7 -171°; O5-C6-C7-C8 -177°; C6 on C7 equatorial; hydrogen bond N1-H···O5 2.29 Å	0.0
2	H15-N1-C2-C3 -55°; C3-C4-O5-C6 175°; C4-O5-C6-C7 73°; O5-C6-C7-C8 45°; C6 on C7 equatorial	6.1
3	H15-N1-C2-C3 -46°; C3-C4-O5-C6 -148°; C4-O5-C6-C7 -74°; O5-C6-C7-C8 -64°; C6 on C7 equatorial; hydrogen bond N1-H···O5 2.28 Å	8.5
4	H15-N1-C2-C3 -57°; C3-C4-O5-C6 -168°; C4-O5-C6-C7 -179°; O5-C6-C7-C8 -63°; C6 on C7 equatorial	13.3
5	H15-N1-C2-C3 -179°; C3-C4-O5-C6 -154°; C4-O5-C6-C7 -77°; O5-C6-C7-C8 -63°; C6 on C7 equatorial	16.7